Relaxed molecules, calculated positions (pm). Atoms in no particular order

{"atoms": ["F", "F", "C", "H", "H", "O", "C", "F", "H", "N", "H", "H", "C", "H", "O", "H", "C", "H"],
 "positions": [[-26.0, 164.0, 258.1], [-74.1, 331.2, 130.1], [-95.6, 200.7, 149.9], [70.8, -37.7, -272.2], [-115.0, 158.6, -55.8], [134.1, -93.5, -16.2], [37.8, -87.3, 83.4], [-224.7, 184.5, 178.1], [192.9, -209.7, -169.2], [21.1, -114.9, -230.5], [50.7, 144.2, 6.0], [85.2, -40.6, 169.5], [98.2, -176.8, -127.5], [0.0, -186.4, 108.7], [-77.6, -14.6, 44.5], [43.3, -263.0, -89.3], [-54.2, 122.8, 27.1], [-67.2, -81.4, -194.8]]}

Bonds of each atom but hydrogen, with their lengths:
F1: C3 133.8
F2: C3 133.7
C3: F1 133.8, F2 133.7, F8 133.1, C17 151.2
O6: C7 138.7, C13 143.6
C7: O6 138.7, H12 108.8, H14 109.0, O15 141.8
F8: C3 133.1
N10: H4 100.8, C13 142.8, H18 101.0
C13: O6 143.6, H9 108.6, N10 142.8, H16 109.1
O15: C7 141.8, C17 140.5
C17: C3 151.2, H5 108.9, H11 109.1, O15 140.5

SMILES: NCOCOCC(F)(F)F

Atoms in the order of the SMILES: N10, C13, O6, C7, O15, C17, C3, F1, F2, F8

{"atoms": ["C", "O", "O", "H", "H", "H", "C", "H", "H", "H", "C", "H", "C", "H", "H", "C", "C", "H", "F", "C", "F", "H", "H", "H", "C", "H"],
 "positions": [[41.7, -199.1, -75.5], [159.3, -224.1, -68.9], [-54.1, -287.5, -43.3], [47.2, 289.7, 77.1], [28.8, 140.9, -110.4], [127.3, -54.0, -290.5], [23.1, -36.2, 186.7], [-190.2, 137.5, 188.1], [-179.8, 188.0, 19.3], [155.0, 36.9, -45.7], [-5.8, 79.7, 91.6], [-213.2, 19.3, 60.2], [20.0, -58.2, -271.7], [32.9, 230.1, 242.6], [-8.9, -368.9, -17.5], [-14.2, -67.4, -124.2], [46.9, 51.8, -50.0], [-5.6, -8.9, 288.3], [-37.9, 52.0, -325.6], [66.6, 204.4, 142.2], [-30.6, -165.7, -337.8], [-33.5, -125.6, 160.2], [-122.8, -68.8, -117.0], [174.4, 188.2, 145.7], [-156.0, 107.4, 89.0], [129.2, -61.5, 187.0]]}

Bonds of each atom but hydrogen, with their lengths:
C1: O2 120.4, O3 134.3, C16 151.1
O2: C1 120.4
O3: C1 134.3, H15 96.6
C7: C11 152.7, H18 109.0, H22 109.1, H26 109.1
C11: C7 152.7, C17 153.6, C20 152.8, C25 152.8
C13: H6 109.0, C16 151.7, F19 135.7, F21 136.0
C16: C1 151.1, C13 151.7, C17 153.1, H23 108.8
C17: H5 109.2, H10 109.2, C11 153.6, C16 153.1
F19: C13 135.7
C20: H4 109.0, C11 152.8, H14 109.0, H24 109.1
F21: C13 136.0
C25: H8 109.1, H9 109.2, C11 152.8, H12 108.9

Double bond: C1=O2

SMILES: CC(C)(C)C[C@H](C(=O)O)C(F)F

Atoms in the order of the SMILES: C20, C11, C25, C7, C17, C16, C1, O2, O3, C13, F21, F19

{"atoms": ["C", "C", "C", "O", "C", "C", "O", "H", "C", "C", "N", "O", "H", "H", "C", "H", "H", "H", "H"],
 "positions": [[46.4, -128.9, 203.3], [-214.4, 82.7, -62.2], [74.7, -7.6, 23.7], [-4.3, -23.9, 133.6], [134.6, 164.1, -138.3], [174.4, -100.1, 23.5], [-319.2, -93.7, 34.9], [-310.7, 130.7, -64.6], [39.8, 101.2, -66.8], [155.8, -179.2, 141.0], [-226.2, -59.8, -37.2], [-146.8, -135.8, -90.7], [249.2, -112.5, -52.7], [108.8, 243.6, -206.8], [-99.1, 148.0, -77.7], [-110.1, 253.5, -99.8], [238.4, 135.7, -130.4], [-6.2, -155.1, 293.2], [214.8, -262.9, 173.7]]}

Bonds of each atom but hydrogen, with their lengths:
C1: O4 135.8, C10 135.6, H18 107.4
C2: H8 107.6, N11 145.2, C15 133.4
C3: O4 136.3, C6 136.0, C9 145.8
O4: C1 135.8, C3 136.3
C5: C9 134.4, H14 108.1, H17 107.9
C6: C3 136.0, C10 142.9, H13 107.5
O7: N11 122.5
C9: C3 145.8, C5 134.4, C15 147.0
C10: C1 135.6, C6 142.9, H19 107.5
N11: C2 145.2, O7 122.5, O12 122.2
O12: N11 122.2
C15: C2 133.4, C9 147.0, H16 108.3

Double bonds: C2=C15, C5=C9, N11=O12
Aromatic bonds: C1:O4, C1:C10, C3:O4, C3:C6, C6:C10

SMILES: C=C(/C=C\[N+](=O)[O-])c1ccco1

Atoms in the order of the SMILES: C5, C9, C15, C2, N11, O12, O7, C3, C6, C10, C1, O4